## Calculated tautomeric equilibria (isolated molecules, 298.15 K, machine-learned potential, ±0.016 eV)

tautomer A: tautomer B | ΔH (A to B) (eV) | ΔG (A to B) (eV)
- CC(=O)CNCCN: C=C(O)CNCCN | 0.466 | 0.470
- CC(=O)CNCCN: CC(O)=CNCCN | 0.241 | 0.240